Computed bonds broken and formed (isolated molecules, 298.15 K, bond dissociation enthalpies in kJ/mol, ±3 kJ/mol)

O=CCC=Cc1cccc(Cc2ccccc2)c1 + Br -> BrCC=Cc1cccc(Cc2ccccc2)c1 + C=O
Broken: C-C in O=CCC=Cc1cccc(Cc2ccccc2)c1 269.2, Br-H in Br 364.7
Formed: C-Br in BrCC=Cc1cccc(Cc2ccccc2)c1 217.9, C-H in C=O 368.5
ΔH = 633.9 - 586.4 = 47.5 kJ/mol